Calculated bonds broken and formed (gas phase, 298.15 K, bond dissociation enthalpies in kJ/mol, machine-learned potential, ±2 kJ/mol)

CC(=O)Nc1cccc(S(=O)(=O)NCF)c1 + ClCl -> CC(=O)Nc1cccc(S(=O)(=O)NCF)c1Cl + Cl: ΔH -103.5 kJ/mol
  broken: C-H in CC(=O)Nc1cccc(S(=O)(=O)NCF)c1 481.0, Cl-Cl in ClCl 242.0
  formed: C-Cl in CC(=O)Nc1cccc(S(=O)(=O)NCF)c1Cl 395.4, H-Cl in Cl 431.1

CSc1cccc(C(=O)CCl)c1 + C -> CCCl + CSc1cccc(C=O)c1: ΔH 16.3 kJ/mol
  broken: C-C in CSc1cccc(C(=O)CCl)c1 332.6, C-H in C 438.0
  formed: C-C in CCCl 373.0, C-H in CSc1cccc(C=O)c1 381.3

OCCc1nnno1 + S -> OCS + Cc1nnno1: ΔH 17.6 kJ/mol
  broken: C-C in OCCc1nnno1 340.3, S-H in S 380.5
  formed: C-S in OCS 304.6, C-H in Cc1nnno1 398.6